# Bond strengths of COP(=O)(CCCSC)OC, calculated (gas phase, 298.15 K, ±0.5 kcal/mol)

{"bond": "O-P", "radicals_formed": "methoxy radical (C[O]) + CO[P](=O)CCCSC", "bond_dissociation_enthalpy_kcal_per_mol": 109.8}
{"bond": "C-H", "radicals_formed": "[CH2]OP(=O)(CCCSC)OC + hydrogen atom ([H])", "bond_dissociation_enthalpy_kcal_per_mol": 100.0}
{"bond": "C-H", "radicals_formed": "COP(=O)([CH]CCSC)OC + hydrogen atom ([H])", "bond_dissociation_enthalpy_kcal_per_mol": 97.2}
{"bond": "C-H", "radicals_formed": "COP(=O)(C[CH]CSC)OC + hydrogen atom ([H])", "bond_dissociation_enthalpy_kcal_per_mol": 96.5}
{"bond": "C-H", "radicals_formed": "[CH2]SCCCP(=O)(OC)OC + hydrogen atom ([H])", "bond_dissociation_enthalpy_kcal_per_mol": 94.5}
{"bond": "C-H", "radicals_formed": "COP(=O)(CC[CH]SC)OC + hydrogen atom ([H])", "bond_dissociation_enthalpy_kcal_per_mol": 93.2}
{"bond": "C-P", "radicals_formed": "CO[P](=O)OC + [CH2]CCSC", "bond_dissociation_enthalpy_kcal_per_mol": 92.6}
{"bond": "C-O", "radicals_formed": "methyl radical ([CH3]) + COP([O])(=O)CCCSC", "bond_dissociation_enthalpy_kcal_per_mol": 90.1}
{"bond": "C-C", "radicals_formed": "[CH2]P(=O)(OC)OC + [CH2]CSC", "bond_dissociation_enthalpy_kcal_per_mol": 89.8}
{"bond": "C-C", "radicals_formed": "[CH2]CP(=O)(OC)OC + [CH2]SC", "bond_dissociation_enthalpy_kcal_per_mol": 81.9}
{"bond": "C-S", "radicals_formed": "[CH2]CCP(=O)(OC)OC + C[S]", "bond_dissociation_enthalpy_kcal_per_mol": 74.0}
{"bond": "C-S", "radicals_formed": "COP(=O)(CCC[S])OC + methyl radical ([CH3])", "bond_dissociation_enthalpy_kcal_per_mol": 73.9}